Calculated conformers (isolated molecules, atoms numbered as in the SMILES, hydrogens last, ±0.1 kcal/mol)

**CSC[C@@H](O)[SiH3]**

conformer: shape | relative energy (kcal/mol)
- 1: C1-S2-C3-C4 71°; S2-C3-C4-O5 55°; C3-C4-O5-H13 -44° | 0.00
- 2: C1-S2-C3-C4 -102°; S2-C3-C4-O5 53°; C3-C4-O5-H13 -57° | 1.32
- 3: C1-S2-C3-C4 -150°; S2-C3-C4-O5 63°; C3-C4-O5-H13 -48° | 1.44
- 4: C1-S2-C3-C4 162°; S2-C3-C4-O5 -67°; C3-C4-O5-H13 52° | 2.64
- 5: C1-S2-C3-C4 101°; S2-C3-C4-O5 -54°; C3-C4-O5-H13 60° | 2.86

16
CSC[C@@H](O)[SiH3] conformer 1, 0.00 kcal/mol
C -0.6897 0.5008 2.4670
S 0.5866 -0.6606 1.9498
C 0.0746 -0.9364 0.2340
C 0.3296 0.2697 -0.6614
O 1.6912 0.6760 -0.6001
Si -0.0377 -0.1142 -2.4735
H -0.6356 1.4331 1.9103
H -0.5160 0.7108 3.5194
H -1.6757 0.0547 2.3520
H -0.9785 -1.2229 0.2195
H 0.6683 -1.7874 -0.1025
H -0.3253 1.0905 -0.3386
H 1.9416 0.6556 0.3334
H -1.4731 -0.4454 -2.6005
H 0.7679 -1.2769 -2.8917
H 0.2717 1.0526 -3.3172

16
CSC[C@@H](O)[SiH3] conformer 2, 1.32 kcal/mol
C -2.4420 0.6097 0.9275
S -0.9143 1.5596 1.0773
C 0.0345 0.8575 -0.3052
C 1.0821 -0.1444 0.1686
O 0.5071 -1.1443 1.0036
Si 1.9012 -1.0457 -1.2745
H -3.0806 0.9074 1.7556
H -2.9429 0.8445 -0.0086
H -2.2462 -0.4578 0.9860
H -0.6810 0.3906 -0.9835
H 0.5137 1.6831 -0.8310
H 1.8519 0.4072 0.7235
H 0.0911 -0.6711 1.7350
H 2.5410 -0.0411 -2.1497
H 2.9183 -1.9905 -0.7827
H 0.8660 -1.7645 -2.0420

16
CSC[C@@H](O)[SiH3] conformer 3, 1.44 kcal/mol
C -2.1430 -1.9252 -0.5746
S -1.6803 -0.7024 0.6633
C -0.3777 0.1841 -0.2401
C 0.6351 0.7350 0.7539
O 1.2810 -0.3157 1.4662
Si 2.0029 1.7119 -0.1065
H -2.9133 -2.5517 -0.1318
H -2.5463 -1.4430 -1.4619
H -1.2890 -2.5437 -0.8408
H 0.1124 -0.5265 -0.9077
H -0.8192 0.9864 -0.8321
H 0.1107 1.4014 1.4526
H 0.5871 -0.9095 1.7780
H 1.3854 2.8275 -0.8542
H 2.9488 2.2490 0.8863
H 2.7054 0.8223 -1.0505

16
CSC[C@@H](O)[SiH3] conformer 4, 2.64 kcal/mol
C 2.0048 1.7350 -0.9410
S 0.5288 0.7144 -1.0723
C 0.5034 0.0301 0.6062
C -0.8818 -0.5150 0.9250
O -1.8462 0.5398 1.0047
Si -1.5203 -1.8718 -0.2402
H 2.8769 1.1229 -0.7217
H 2.1459 2.2203 -1.9033
H 1.8790 2.4938 -0.1718
H 0.7417 0.8338 1.3056
H 1.2537 -0.7566 0.6949
H -0.8381 -0.9366 1.9321
H -1.7668 1.0539 0.1940
H -2.7157 -2.4833 0.3678
H -0.4848 -2.9083 -0.4410
H -1.8806 -1.2725 -1.5390

**CN(C)[C@@H]1S[C@@H](NN)[C@@](C=O)(C(F)(F)F)[C@@H]1F**

- 1: C1-N2-C4-S5 -29°; S5-C6-N7-N8 44°; C6-N7-N8-H27 87°; C6-C9-C10-O11 17°; C6-C9-C12-F13 72° | 0.00
- 2: C1-N2-C4-S5 -30°; S5-C6-N7-N8 -60°; C6-N7-N8-H27 40°; C6-C9-C10-O11 17°; C6-C9-C12-F13 -50° | 0.80
- 3: C1-N2-C4-S5 -72°; S5-C6-N7-N8 -158°; C6-N7-N8-H27 -147°; C6-C9-C10-O11 -159°; C6-C9-C12-F13 45° | 4.58
- 4: C1-N2-C4-S5 -62°; S5-C6-N7-N8 -173°; C6-N7-N8-H27 -99°; C6-C9-C10-O11 147°; C6-C9-C12-F13 46° | 4.59
- 5: C1-N2-C4-S5 174°; S5-C6-N7-N8 -63°; C6-N7-N8-H27 -79°; C6-C9-C10-O11 -157°; C6-C9-C12-F13 161° | 5.03

**CN(C)[C@@H]1S[C@@H](NN)[C@](C=O)(C(F)(F)F)[C@H]1F**

- 1: C1-N2-C4-S5 53°; S5-C6-N7-N8 -60°; C6-N7-N8-H27 41°; C6-C9-C10-O11 56°; C6-C9-C12-F13 -179°; hydrogen bond N7-H···O11 2.22 Å | 0.00
- 2: C1-N2-C4-S5 -156°; S5-C6-N7-N8 -67°; C6-N7-N8-H27 -155°; C6-C9-C10-O11 54°; C6-C9-C12-F13 -179°; hydrogen bond N7-H···O11 2.25 Å | 1.05
- 3: C1-N2-C4-S5 73°; S5-C6-N7-N8 -61°; C6-N7-N8-H27 -77°; C6-C9-C10-O11 61°; C6-C9-C12-F13 60°; hydrogen bond N7-H···O11 2.25 Å | 1.42
- 4: C1-N2-C4-S5 -63°; S5-C6-N7-N8 -60°; C6-N7-N8-H27 41°; C6-C9-C10-O11 61°; C6-C9-C12-F13 -59°; hydrogen bond N7-H···O11 2.22 Å | 2.87
- 5: C1-N2-C4-S5 -41°; S5-C6-N7-N8 -60°; C6-N7-N8-H27 -77°; C6-C9-C10-O11 147°; C6-C9-C12-F13 79° | 4.11